**Conformers, computed (isolated molecules, atoms numbered as in the SMILES, hydrogens last, ±0.4 kJ/mol)**

OCCF

| conformer | shape | energy above the lowest (kJ/mol) |
| --- | --- | --- |
| 1 | H5-O1-C2-C3 58°; O1-C2-C3-F4 -63° | 0.00 |
| 2 | H5-O1-C2-C3 167°; O1-C2-C3-F4 -72° | 8.54 |
| 3 | H5-O1-C2-C3 75°; O1-C2-C3-F4 179° | 9.57 |

OCO

| conformer | shape | energy above the lowest (kJ/mol) |
| --- | --- | --- |
| 1 | H4-O1-C2-O3 -62°; O1-C2-O3-H7 -62° | 0.00 |
| 2 | H4-O1-C2-O3 -80°; O1-C2-O3-H7 77° | 11.13 |

OCS

| conformer | shape | energy above the lowest (kJ/mol) |
| --- | --- | --- |
| 1 | H4-O1-C2-S3 -50°; O1-C2-S3-H7 -65° | 0.00 |
| 2 | H4-O1-C2-S3 180°; O1-C2-S3-H7 71° | 12.48 |
| 3 | H4-O1-C2-S3 176°; O1-C2-S3-H7 179° | 23.78 |
| 4 | H4-O1-C2-S3 -2°; O1-C2-S3-H7 -179° | 24.91 |

OC[SiH3]

| conformer | shape | energy above the lowest (kJ/mol) |
| --- | --- | --- |
| 1 | H4-O1-C2-Si3 180° | 0.00 |
| 2 | H4-O1-C2-Si3 -63° | 2.15 |

C#CCCOB(O)O

| conformer | shape | energy above the lowest (kJ/mol) |
| --- | --- | --- |
| 1 | C2-C3-C4-O5 -177°; C3-C4-O5-B6 -85°; C4-O5-B6-O7 180°; O5-B6-O7-H14 0°; O5-B6-O8-H15 -179° | 0.00 |
| 2 | C2-C3-C4-O5 179°; C3-C4-O5-B6 85°; C4-O5-B6-O7 3°; O5-B6-O7-H14 1°; O5-B6-O8-H15 -179° | 17.18 |
| 3 | C2-C3-C4-O5 -67°; C3-C4-O5-B6 170°; C4-O5-B6-O7 0°; O5-B6-O7-H14 -1°; O5-B6-O8-H15 180° | 20.15 |
| 4 | C2-C3-C4-O5 61°; C3-C4-O5-B6 82°; C4-O5-B6-O7 0°; O5-B6-O7-H14 179°; O5-B6-O8-H15 179° | 22.79 |

C#CCOB(O)O

| conformer | shape | energy above the lowest (kJ/mol) |
| --- | --- | --- |
| 1 | C2-C3-O4-B5 -84°; C3-O4-B5-O6 -4°; O4-B5-O6-H11 180°; O4-B5-O7-H12 -1° | 0.00 |
| 2 | C2-C3-O4-B5 179°; C3-O4-B5-O6 0°; O4-B5-O6-H11 180°; O4-B5-O7-H12 0° | 1.29 |
| 3 | C2-C3-O4-B5 -143°; C3-O4-B5-O6 180°; O4-B5-O6-H11 -1°; O4-B5-O7-H12 179° | 1.54 |